Conformers (computed, isolated molecules, atoms numbered as in the SMILES, hydrogens last, machine-learned potential, ±0.4 kJ/mol)

OCC[C@@H]1O[C@@H]1c1ccncc1:

| conformer | shape | ΔE (kJ/mol) |
| --- | --- | --- |
| 1 | H13-O1-C2-C3 -52°; O1-C2-C3-C4 71°; C2-C3-C4-O5 -57°; O5-C6-C7-C8 -8°; hydrogen bond O1-H···O5 2.07 Å | 0.00 |
| 2 | H13-O1-C2-C3 -58°; O1-C2-C3-C4 -57°; C2-C3-C4-O5 168°; O5-C6-C7-C8 -175° | 2.03 |
| 3 | H13-O1-C2-C3 174°; O1-C2-C3-C4 -64°; C2-C3-C4-O5 -74°; O5-C6-C7-C8 -179° | 3.36 |
| 4 | H13-O1-C2-C3 -179°; O1-C2-C3-C4 61°; C2-C3-C4-O5 159°; O5-C6-C7-C8 -179° | 4.45 |
| 5 | H13-O1-C2-C3 69°; O1-C2-C3-C4 -61°; C2-C3-C4-O5 -3°; O5-C6-C7-C8 25°; hydrogen bond O1-H···O5 2.14 Å | 9.20 |

OCC[C@@H]1O[C@H]1c1ccncc1:

| conformer | shape | ΔE (kJ/mol) |
| --- | --- | --- |
| 1 | H13-O1-C2-C3 -45°; O1-C2-C3-C4 71°; C2-C3-C4-O5 -62°; O5-C6-C7-C8 17°; hydrogen bond O1-H···O5 2.09 Å | 0.00 |
| 2 | H13-O1-C2-C3 175°; O1-C2-C3-C4 -64°; C2-C3-C4-O5 -74°; O5-C6-C7-C8 -163° | 2.13 |
| 3 | H13-O1-C2-C3 -178°; O1-C2-C3-C4 -63°; C2-C3-C4-O5 159°; O5-C6-C7-C8 -168° | 2.90 |
| 4 | H13-O1-C2-C3 -177°; O1-C2-C3-C4 -178°; C2-C3-C4-O5 -75°; O5-C6-C7-C8 -164° | 5.38 |
| 5 | H13-O1-C2-C3 -72°; O1-C2-C3-C4 -62°; C2-C3-C4-O5 162°; O5-C6-C7-C8 -170° | 6.30 |

[SiH3][C@@H]1O[C@@H]1c1ccco1:

| conformer | shape | ΔE (kJ/mol) |
| --- | --- | --- |
| 1 | O3-C4-C5-C6 4° | 0.00 |
| 2 | O3-C4-C5-C6 -157° | 8.59 |

[SiH3][C@@H]1O[C@H]1c1ccco1:

| conformer | shape | ΔE (kJ/mol) |
| --- | --- | --- |
| 1 | O3-C4-C5-C6 8° | 0.00 |
| 2 | O3-C4-C5-C6 81° | 1.99 |